Computed conformers (gas phase, atoms numbered as in the SMILES, hydrogens last, ±0.004 eV)

CSCC(=O)N(C)Cc1ccc(Cl)cc1:

| conformer | shape | energy above the lowest (eV) |
| --- | --- | --- |
| 1 | C1-S2-C3-C4 58°; S2-C3-C4-O5 -103°; C3-C4-N6-C7 -9°; C4-N6-C8-C9 86°; N6-C8-C9-C10 -85° | 0.000 |
| 2 | C1-S2-C3-C4 65°; S2-C3-C4-O5 -93°; C3-C4-N6-C7 -3°; C4-N6-C8-C9 106°; N6-C8-C9-C10 -48° | 0.013 |
| 3 | C1-S2-C3-C4 58°; S2-C3-C4-O5 -105°; C3-C4-N6-C7 8°; C4-N6-C8-C9 -95°; N6-C8-C9-C10 -105° | 0.023 |
| 4 | C1-S2-C3-C4 60°; S2-C3-C4-O5 -108°; C3-C4-N6-C7 4°; C4-N6-C8-C9 -105°; N6-C8-C9-C10 -118° | 0.025 |
| 5 | C1-S2-C3-C4 -60°; S2-C3-C4-O5 99°; C3-C4-N6-C7 -177°; C4-N6-C8-C9 127°; N6-C8-C9-C10 117° | 0.049 |

Nc1ccc([C@H]2C=CCCC2)cc1:

| conformer | shape | energy above the lowest (eV) |
| --- | --- | --- |
| 1 | H14-N1-C2-C3 -27°; C4-C5-C6-C7 135° | 0.000 |
| 2 | H14-N1-C2-C3 -156°; C4-C5-C6-C7 -32° | 0.007 |

NC(=O)CC(=O)c1cccc(C2CC2)c1:

| conformer | shape | energy above the lowest (eV) |
| --- | --- | --- |
| 1 | H16-N1-C2-O3 8°; N1-C2-C4-C5 63°; C2-C4-C5-O6 -91°; C4-C5-C7-C8 169°; C10-C11-C12-C13 -145° | 0.000 |
| 2 | H16-N1-C2-O3 -8°; N1-C2-C4-C5 -61°; C2-C4-C5-O6 85°; C4-C5-C7-C8 13°; C10-C11-C12-C13 -145° | 0.020 |
| 3 | H16-N1-C2-O3 8°; N1-C2-C4-C5 59°; C2-C4-C5-O6 -85°; C4-C5-C7-C8 -14°; C10-C11-C12-C13 -31° | 0.027 |
| 4 | H16-N1-C2-O3 168°; N1-C2-C4-C5 21°; C2-C4-C5-O6 -11°; C4-C5-C7-C8 5°; C10-C11-C12-C13 146°; hydrogen bond N1-H···O6 1.93 Å | 0.033 |

COC/C=C/C=C/C=C\O:

| conformer | shape | energy above the lowest (eV) |
| --- | --- | --- |
| 1 | C1-O2-C3-C4 -70°; O2-C3-C4-C5 122°; C4-C5-C6-C7 -180°; C6-C7-C8-C9 -180°; C8-C9-O10-H22 0° | 0.000 |
| 2 | C1-O2-C3-C4 -70°; O2-C3-C4-C5 121°; C4-C5-C6-C7 -180°; C6-C7-C8-C9 -180°; C8-C9-O10-H22 179° | 0.009 |
| 3 | C1-O2-C3-C4 -176°; O2-C3-C4-C5 -125°; C4-C5-C6-C7 -180°; C6-C7-C8-C9 -180°; C8-C9-O10-H22 -1° | 0.015 |
| 4 | C1-O2-C3-C4 -81°; O2-C3-C4-C5 -11°; C4-C5-C6-C7 180°; C6-C7-C8-C9 -180°; C8-C9-O10-H22 0° | 0.027 |
| 5 | C1-O2-C3-C4 73°; O2-C3-C4-C5 116°; C4-C5-C6-C7 -179°; C6-C7-C8-C9 -179°; C8-C9-O10-H22 0° | 0.064 |

COC/C=C/C=C\C=C/O:

| conformer | shape | energy above the lowest (eV) |
| --- | --- | --- |
| 1 | C1-O2-C3-C4 -70°; O2-C3-C4-C5 122°; C4-C5-C6-C7 -180°; C6-C7-C8-C9 -180°; C8-C9-O10-H22 0° | 0.000 |
| 2 | C1-O2-C3-C4 69°; O2-C3-C4-C5 -122°; C4-C5-C6-C7 -173°; C6-C7-C8-C9 50°; C8-C9-O10-H22 0° | 0.001 |
| 3 | C1-O2-C3-C4 -177°; O2-C3-C4-C5 -126°; C4-C5-C6-C7 180°; C6-C7-C8-C9 179°; C8-C9-O10-H22 0° | 0.015 |
| 4 | C1-O2-C3-C4 70°; O2-C3-C4-C5 -122°; C4-C5-C6-C7 180°; C6-C7-C8-C9 -180°; C8-C9-O10-H22 180° | 0.016 |
| 5 | C1-O2-C3-C4 -81°; O2-C3-C4-C5 -10°; C4-C5-C6-C7 -180°; C6-C7-C8-C9 -179°; C8-C9-O10-H22 1° | 0.024 |

COC/C=C/C=C\C=C\O:

| conformer | shape | energy above the lowest (eV) |
| --- | --- | --- |
| 1 | C1-O2-C3-C4 -69°; O2-C3-C4-C5 122°; C4-C5-C6-C7 -180°; C6-C7-C8-C9 -180°; C8-C9-O10-H22 0° | 0.000 |
| 2 | C1-O2-C3-C4 177°; O2-C3-C4-C5 125°; C4-C5-C6-C7 -180°; C6-C7-C8-C9 -179°; C8-C9-O10-H22 0° | 0.017 |
| 3 | C1-O2-C3-C4 81°; O2-C3-C4-C5 11°; C4-C5-C6-C7 180°; C6-C7-C8-C9 180°; C8-C9-O10-H22 0° | 0.024 |
| 4 | C1-O2-C3-C4 70°; O2-C3-C4-C5 -122°; C4-C5-C6-C7 -180°; C6-C7-C8-C9 -180°; C8-C9-O10-H22 -179° | 0.039 |
| 5 | C1-O2-C3-C4 -177°; O2-C3-C4-C5 -126°; C4-C5-C6-C7 179°; C6-C7-C8-C9 179°; C8-C9-O10-H22 179° | 0.058 |